A relaxed molecule, calculated positions (Å). Atoms in no particular order

18
C7H10O
H 1.319 1.879 0.023
H 0.518 0.005 -2.321
H -0.558 -3.214 3.182
C 1.073 2.333 -0.936
H -1.776 -2.355 2.199
C 0.068 -0.963 0.688
C -0.764 -2.760 2.218
H -0.699 -3.504 1.425
C -0.262 1.821 -1.452
C -0.281 0.300 -1.637
H 1.875 2.094 -1.635
H -0.493 2.280 -2.415
C -0.099 -0.416 -0.378
H -1.221 -0.013 -2.092
C 0.222 -1.655 1.957
O 1.090 -1.346 2.745
H -1.062 2.102 -0.765
H 1.051 3.413 -0.805

SMILES: CCCC#CC(C)=O